Computed proton affinities of NC1CCC1Cl (isolated molecules, 298.15 K, machine-learned potential, ±0.018 eV):

| ion formed | atom | proton affinity (eV) |
| --- | --- | --- |
| [NH3+]C1CCC1Cl | N | 9.356 |